Calculated bond strengths (isolated molecules, 298.15 K, ±2 kJ/mol)

CC(=O)OC1CCN(C(C)=O)C1

bond: radicals formed | bond dissociation enthalpy (kJ/mol)
- C-O: acetyl radical (C[C]=O) + CC(=O)N1CCC([O])C1 | 421
- C-H: CC(=O)O[C]1CCN(C(C)=O)C1 + hydrogen atom ([H]) | 418
- C-H: CC(=O)OC1[CH]CN(C(C)=O)C1 + hydrogen atom ([H]) | 418
- C-H: [CH2]C(=O)N1CCC(OC(C)=O)C1 + hydrogen atom ([H]) | 412
- C-H: [CH2]C(=O)OC1CCN(C(C)=O)C1 + hydrogen atom ([H]) | 412
- C-C: methyl radical ([CH3]) + CC(=O)N1CCC(O[C]=O)C1 | 395
- C-H: CC(=O)OC1C[CH]N(C(C)=O)C1 + hydrogen atom ([H]) | 383
- C-N: CC(=O)OC1CC[N]C1 + acetyl radical (C[C]=O) | 378
- C-O: CC([O])=O + CC(=O)N1C[CH]CC1 | 375
- C-H: CC(=O)OC1[CH]N(C(C)=O)CC1 + hydrogen atom ([H]) | 375
- C-C: CC(=O)OC1CCN([C]=O)C1 + methyl radical ([CH3]) | 367

CC(=O)OC1CCN(C(C)C)C1

- C-H: [CH2]C(C)N1CCC(OC(C)=O)C1 + hydrogen atom ([H]) | 426
- C-O: acetyl radical (C[C]=O) + CC(C)N1CCC([O])C1 | 420
- C-H: CC(=O)OC1[CH]CN(C(C)C)C1 + hydrogen atom ([H]) | 414
- C-H: [CH2]C(=O)OC1CCN(C(C)C)C1 + hydrogen atom ([H]) | 412
- C-H: CC(=O)O[C]1CCN(C(C)C)C1 + hydrogen atom ([H]) | 412
- C-C: methyl radical ([CH3]) + CC(C)N1CCC(O[C]=O)C1 | 394
- C-H: CC(=O)OC1C[CH]N(C(C)C)C1 + hydrogen atom ([H]) | 383
- C-H: C[C](C)N1CCC(OC(C)=O)C1 + hydrogen atom ([H]) | 383
- C-H: CC(=O)OC1[CH]N(C(C)C)CC1 + hydrogen atom ([H]) | 371
- C-O: CC([O])=O + CC(C)N1C[CH]CC1 | 370
- C-C: C[CH]N1CCC(OC(C)=O)C1 + methyl radical ([CH3]) | 344
- C-N: CC(=O)OC1CC[N]C1 + isopropyl radical (C[CH]C) | 324

CC(=O)OC1CCN(C)C1

- C-H: CC(=O)OC1[CH]CN(C)C1 + hydrogen atom ([H]) | 415
- C-O: acetyl radical (C[C]=O) + CN1CCC([O])C1 | 415
- C-H: CC(=O)O[C]1CCN(C)C1 + hydrogen atom ([H]) | 413
- C-H: [CH2]C(=O)OC1CCN(C)C1 + hydrogen atom ([H]) | 412
- C-C: methyl radical ([CH3]) + CN1CCC(O[C]=O)C1 | 394
- C-H: [CH2]N1CCC(OC(C)=O)C1 + hydrogen atom ([H]) | 387
- C-H: CC(=O)OC1C[CH]N(C)C1 + hydrogen atom ([H]) | 382
- C-H: CC(=O)OC1[CH]N(C)CC1 + hydrogen atom ([H]) | 372
- C-O: CC([O])=O + CN1C[CH]CC1 | 371
- C-N: CC(=O)OC1CC[N]C1 + methyl radical ([CH3]) | 324

CC(=O)OC1CCN(C2CC2)C1

- C-H: CC(=O)OC1CCN(C2[CH]C2)C1 + hydrogen atom ([H]) | 458
- C-O: acetyl radical (C[C]=O) + [O]C1CCN(C2CC2)C1 | 419
- C-H: CC(=O)OC1CCN([C]2CC2)C1 + hydrogen atom ([H]) | 416
- C-H: CC(=O)OC1[CH]CN(C2CC2)C1 + hydrogen atom ([H]) | 414
- C-H: CC(=O)O[C]1CCN(C2CC2)C1 + hydrogen atom ([H]) | 413
- C-H: [CH2]C(=O)OC1CCN(C2CC2)C1 + hydrogen atom ([H]) | 412
- C-C: methyl radical ([CH3]) + O=[C]OC1CCN(C2CC2)C1 | 393
- C-H: CC(=O)OC1C[CH]N(C2CC2)C1 + hydrogen atom ([H]) | 388
- C-H: CC(=O)OC1[CH]N(C2CC2)CC1 + hydrogen atom ([H]) | 374
- C-O: CC([O])=O + [CH]1CCN(C2CC2)C1 | 371
- C-N: CC(=O)OC1CC[N]C1 + [CH]1CC1 | 370